Conformers (computed, gas phase, atoms numbered as in the SMILES, hydrogens last, from a machine-learned potential, ±0.4 kJ/mol):

**NS(=O)(=O)[C@@H](O)C[C@@H]1C[C@@H]2CCS[C@@H]2C[C@H]1F**

| conformer | shape | energy above the lowest (kJ/mol) |
| --- | --- | --- |
| 1 | H18-N1-S2-O3 128°; N1-S2-C5-O6 47°; S2-C5-O6-H21 -61°; S2-C5-C7-C8 68°; C5-C7-C8-C9 -160°; C7 on C8 equatorial; C11 on C10 equatorial; S13 on C14 axial; F17 on C16 equatorial | 0.0 |
| 2 | H18-N1-S2-O3 4°; N1-S2-C5-O6 165°; S2-C5-O6-H21 -50°; S2-C5-C7-C8 -176°; C5-C7-C8-C9 -57°; C7 on C8 equatorial; C11 on C10 equatorial; S13 on C14 axial; F17 on C16 equatorial | 0.8 |
| 3 | H18-N1-S2-O3 7°; N1-S2-C5-O6 164°; S2-C5-O6-H21 -51°; S2-C5-C7-C8 179°; C5-C7-C8-C9 80°; C7 on C8 equatorial; C11 on C10 equatorial; S13 on C14 axial; F17 on C16 equatorial | 1.4 |
| 4 | H18-N1-S2-O3 7°; N1-S2-C5-O6 53°; S2-C5-O6-H21 -78°; S2-C5-C7-C8 154°; C5-C7-C8-C9 168°; C7 on C8 equatorial; C11 on C10 equatorial; S13 on C14 axial; F17 on C16 equatorial | 6.7 |
| 5 | H18-N1-S2-O3 1°; N1-S2-C5-O6 -60°; S2-C5-O6-H21 -57°; S2-C5-C7-C8 -59°; C5-C7-C8-C9 -62°; C7 on C8 equatorial; C11 on C10 equatorial; S13 on C14 axial; F17 on C16 equatorial | 7.7 |

**NS(=O)(=O)[C@@H](O)C[C@H]1C[C@@H]2CCS[C@@H]2C[C@@H]1F**

| conformer | shape | energy above the lowest (kJ/mol) |
| --- | --- | --- |
| 1 | H18-N1-S2-O3 -2°; N1-S2-C5-O6 -73°; S2-C5-O6-H21 -50°; S2-C5-C7-C8 61°; C5-C7-C8-C9 61°; C7 on C8 equatorial; C11 on C10 axial; S13 on C14 equatorial; F17 on C16 equatorial; hydrogen bond O6-H···O4 2.29 Å | 0.0 |
| 2 | H18-N1-S2-O3 -52°; N1-S2-C5-O6 -62°; S2-C5-O6-H21 -60°; S2-C5-C7-C8 176°; C5-C7-C8-C9 162°; C7 on C8 equatorial; C11 on C10 axial; S13 on C14 equatorial; F17 on C16 equatorial | 1.3 |
| 3 | H18-N1-S2-O3 -123°; N1-S2-C5-O6 165°; S2-C5-O6-H21 -54°; S2-C5-C7-C8 180°; C5-C7-C8-C9 161°; C7 on C8 equatorial; C11 on C10 axial; S13 on C14 equatorial; F17 on C16 equatorial | 3.3 |
| 4 | H18-N1-S2-O3 18°; N1-S2-C5-O6 59°; S2-C5-O6-H21 81°; S2-C5-C7-C8 172°; C5-C7-C8-C9 -64°; C7 on C8 equatorial; C11 on C10 axial; S13 on C14 equatorial; F17 on C16 equatorial | 4.4 |
| 5 | H18-N1-S2-O3 -9°; N1-S2-C5-O6 49°; S2-C5-O6-H21 -56°; S2-C5-C7-C8 173°; C5-C7-C8-C9 82°; C7 on C8 equatorial; C11 on C10 axial; S13 on C14 equatorial; F17 on C16 equatorial | 7.7 |

**NS(=O)(=O)[C@@H](O)Oc1nonc1/C=N/O**

| conformer | shape | energy above the lowest (kJ/mol) |
| --- | --- | --- |
| 1 | H16-N1-S2-O3 31°; N1-S2-C5-O6 -58°; S2-C5-O6-H19 48°; S2-C5-O7-C8 83°; C5-O7-C8-N9 52°; hydrogen bond N1-H···N14 2.19 Å | 0.0 |
| 2 | H16-N1-S2-O3 -180°; N1-S2-C5-O6 -67°; S2-C5-O6-H19 -52°; S2-C5-O7-C8 92°; C5-O7-C8-N9 52°; hydrogen bond N1-H···N14 2.11 Å | 0.2 |
| 3 | H16-N1-S2-O3 -133°; N1-S2-C5-O6 79°; S2-C5-O6-H19 44°; S2-C5-O7-C8 94°; C5-O7-C8-N9 9°; hydrogen bond O6-H···O3 2.22 Å | 0.7 |
| 4 | H16-N1-S2-O3 14°; N1-S2-C5-O6 -24°; S2-C5-O6-H19 40°; S2-C5-O7-C8 -70°; C5-O7-C8-N9 3° | 1.9 |
| 5 | H16-N1-S2-O3 177°; N1-S2-C5-O6 -124°; S2-C5-O6-H19 22°; S2-C5-O7-C8 -81°; C5-O7-C8-N9 31°; hydrogen bond O6-H···O3 2.03 Å | 7.6 |

**NS(=O)(=O)[C@@H](O)Oc1nonc1/C=N\O**

| conformer | shape | energy above the lowest (kJ/mol) |
| --- | --- | --- |
| 1 | H16-N1-S2-O3 -18°; N1-S2-C5-O6 -165°; S2-C5-O6-H19 46°; S2-C5-O7-C8 95°; C5-O7-C8-N9 25°; hydrogen bond N1-H···O15 2.13 Å | 0.0 |
| 2 | H16-N1-S2-O3 -176°; N1-S2-C5-O6 -153°; S2-C5-O6-H19 37°; S2-C5-O7-C8 95°; C5-O7-C8-N9 -18°; hydrogen bond O6-H···O3 2.14 Å | 5.8 |
| 3 | H16-N1-S2-O3 -132°; N1-S2-C5-O6 75°; S2-C5-O6-H19 47°; S2-C5-O7-C8 94°; C5-O7-C8-N9 13°; hydrogen bond O6-H···O3 2.27 Å | 6.3 |
| 4 | H16-N1-S2-O3 -134°; N1-S2-C5-O6 80°; S2-C5-O6-H19 43°; S2-C5-O7-C8 92°; C5-O7-C8-N9 9°; hydrogen bond O6-H···O3 2.20 Å | 6.8 |
| 5 | H16-N1-S2-O3 -174°; N1-S2-C5-O6 72°; S2-C5-O6-H19 49°; S2-C5-O7-C8 92°; C5-O7-C8-N9 17°; hydrogen bond O6-H···O3 2.27 Å | 7.4 |

**NS(=O)(=O)[C@@H](O)S(=O)(=O)c1ccc(/C=N/O)c(F)c1OCBr**

| conformer | shape | energy above the lowest (kJ/mol) |
| --- | --- | --- |
| 1 | H23-N1-S2-O3 55°; N1-S2-C5-O6 -59°; S2-C5-O6-H26 -59°; S2-C5-S7-O8 85°; C5-S7-C10-C11 123°; hydrogen bond N1-H···O9 2.18 Å | 0.0 |
| 2 | H23-N1-S2-O3 -130°; N1-S2-C5-O6 66°; S2-C5-O6-H26 142°; S2-C5-S7-O8 84°; C5-S7-C10-C11 117°; hydrogen bond O6-H···O9 2.03 Å | 3.7 |
| 3 | H23-N1-S2-O3 -127°; N1-S2-C5-O6 66°; S2-C5-O6-H26 74°; S2-C5-S7-O8 158°; C5-S7-C10-C11 102° | 8.7 |
| 4 | H23-N1-S2-O3 103°; N1-S2-C5-O6 162°; S2-C5-O6-H26 -49°; S2-C5-S7-O8 -82°; C5-S7-C10-C11 117° | 10.6 |
| 5 | H23-N1-S2-O3 4°; N1-S2-C5-O6 66°; S2-C5-O6-H26 140°; S2-C5-S7-O8 -147°; C5-S7-C10-C11 117°; hydrogen bond O6-H···O8 2.03 Å | 13.2 |

**NS(=O)(=O)[C@@H](O)S(=O)(=O)c1ccc(/C=N\O)c(F)c1OCBr**

| conformer | shape | energy above the lowest (kJ/mol) |
| --- | --- | --- |
| 1 | H23-N1-S2-O3 -130°; N1-S2-C5-O6 68°; S2-C5-O6-H26 71°; S2-C5-S7-O8 -153°; C5-S7-C10-C11 115° | 0.0 |
| 2 | H23-N1-S2-O3 178°; N1-S2-C5-O6 -69°; S2-C5-O6-H26 -46°; S2-C5-S7-O8 -57°; C5-S7-C10-C11 89°; hydrogen bond O6-H···O4 2.23 Å | 5.6 |
| 3 | H23-N1-S2-O3 14°; N1-S2-C5-O6 53°; S2-C5-O6-H26 90°; S2-C5-S7-O8 -106°; C5-S7-C10-C11 120°; hydrogen bond O6-H···O8 2.08 Å | 7.9 |
| 4 | H23-N1-S2-O3 121°; N1-S2-C5-O6 173°; S2-C5-O6-H26 70°; S2-C5-S7-O8 42°; C5-S7-C10-C11 116° | 9.1 |
| 5 | H23-N1-S2-O3 7°; N1-S2-C5-O6 64°; S2-C5-O6-H26 134°; S2-C5-S7-O8 86°; C5-S7-C10-C11 107°; hydrogen bond O6-H···O9 2.04 Å | 14.6 |